Interaction energies (computed, isolated molecules, molecules kept rigid in the shapes that they have in contact, zero with the same shapes far apart, machine-learned potential, ±0.1 kcal/mol)

**N#CCBCN and FC(F)F, B···F**

distance (Å): interaction energy (kcal/mol)
- 2.22: -3.3
- 2.42: -5.9
- 2.62: -6.6
- 2.82: -6.2
- 3.02: -5.5
- 3.32: -4.2
- 3.62: -3.2
- 4.12: -1.9
- 4.62: -1.2
- 5.62: -0.5
- 6.62: -0.3
- 8.62: -0.1

**CNC(N)=S and C, S···C**

- 3.76: -1.0
- 3.96: -1.8
- 4.16: -2.0
- 4.36: -1.9
- 4.56: -1.6
- 4.86: -1.2
- 5.16: -0.9
- 5.66: -0.5
- 6.16: -0.3
- 7.16: -0.1
- 8.16: -0.1
- 10.16: 0.0